Reaction enthalpies from bond strengths, calculated (gas phase, 298.15 K, bond dissociation enthalpies in kcal/mol, machine-learned potential, ±0.5 kcal/mol):

CC#CC=CC + CCl → C + CC=CC#CCCl
Broken: H-C in CC#CC=CC 87.4, C-Cl in CCl 83.6
Formed: H-C in C 104.7, C-Cl in CC=CC#CCCl 65.9
ΔH = 171.0 - 170.6 = 0.4 kcal/mol

CC#CC=CCNC(C)=O + C → CNC(C)=O + CC#CC=CC
Broken: N-C in CC#CC=CCNC(C)=O 76.8, C-H in C 104.7
Formed: N-C in CNC(C)=O 94.3, C-H in CC#CC=CC 83.6
ΔH = 181.5 - 177.9 = 3.6 kcal/mol

CC#CC=CCS + OO → OCS + CC#CC=CO
Broken: C-C in CC#CC=CCS 97.9, O-O in OO 50.1
Formed: C-O in OCS 89.1, C-O in CC#CC=CO 114.9
ΔH = 148.0 - 204.0 = -56.0 kcal/mol